Bond strengths of C=COCS(C)=O, calculated (isolated molecules, 298.15 K, some bonds left out, ±1.8 kJ/mol)

bond	radicals formed	bond dissociation enthalpy (kJ/mol)
C-H	[CH]=COCS(C)=O + hydrogen atom, [H]	475
C-H	C=[C]OCS(C)=O + hydrogen atom, [H]	461
C-H	[CH2]S(=O)COC=C + hydrogen atom, [H]	425
C-H	C=CO[CH]S(C)=O + hydrogen atom, [H]	406
C-O	C=C[O] + [CH2]S(C)=O	261
C-S	C=COC[S]=O + methyl radical, [CH3]	230
C-S	[CH2]OC=C + C[S]=O	207